# Enthalpies of isomers of C11H20N4O3S (calculated, gas phase, 298.15 K, from a machine-learned potential, ±0.8 kcal/mol)

{"isomer": "CS[C@@]1(N)CC[C@@H](O[C@H]2C[C@@H](C=O)N2C(N)=O)NC1", "delta_h_relative_to_the_lowest_isomer_listed_kcal_per_mol": 0.0}
{"isomer": "CO[C@@H]1C[C@@H](C#N)[C@@H](S(=O)(=O)N[C@H]2CCCNC2)N1", "delta_h_relative_to_the_lowest_isomer_listed_kcal_per_mol": 16.3}
{"isomer": "CN(C)c1c[nH]c2c1NC[C@@H](OCS(C)(=O)=O)CN2", "delta_h_relative_to_the_lowest_isomer_listed_kcal_per_mol": 42.0}